**Computed conformers (isolated molecules, atoms numbered as in the SMILES, hydrogens last, ±0.1 kcal/mol)**

**COCCC(=O)O[C@H](C)C[C@@H]1CO1**

conformer	shape	ΔE (kcal/mol)
1	C1-O2-C3-C4 -173°; O2-C3-C4-C5 69°; C3-C4-C5-O6 35°; C4-C5-O7-C8 -172°; C5-O7-C8-C9 -145°	0.00
2	C1-O2-C3-C4 -70°; O2-C3-C4-C5 -57°; C3-C4-C5-O6 -75°; C4-C5-O7-C8 -176°; C5-O7-C8-C9 -159°	0.69
3	C1-O2-C3-C4 173°; O2-C3-C4-C5 -68°; C3-C4-C5-O6 -43°; C4-C5-O7-C8 178°; C5-O7-C8-C9 -83°	1.39
4	C1-O2-C3-C4 175°; O2-C3-C4-C5 -60°; C3-C4-C5-O6 134°; C4-C5-O7-C8 -179°; C5-O7-C8-C9 -88°	1.54
5	C1-O2-C3-C4 180°; O2-C3-C4-C5 180°; C3-C4-C5-O6 -2°; C4-C5-O7-C8 180°; C5-O7-C8-C9 -82°	1.68

**O=C(/C=C/C(F)(F)F)OCc1ccncc1**

conformer	shape	ΔE (kcal/mol)
1	O1-C2-C3-C4 -2°; C3-C4-C5-F6 117°; O1-C2-O9-C10 -2°; C2-O9-C10-C11 -85°; O9-C10-C11-C12 97°	0.00
2	O1-C2-C3-C4 173°; C3-C4-C5-F6 -123°; O1-C2-O9-C10 -3°; C2-O9-C10-C11 -86°; O9-C10-C11-C12 -84°	0.59
3	O1-C2-C3-C4 -1°; C3-C4-C5-F6 -122°; O1-C2-O9-C10 0°; C2-O9-C10-C11 177°; O9-C10-C11-C12 68°	0.64
4	O1-C2-C3-C4 0°; C3-C4-C5-F6 -120°; O1-C2-O9-C10 0°; C2-O9-C10-C11 -180°; O9-C10-C11-C12 89°	0.66
5	O1-C2-C3-C4 -180°; C3-C4-C5-F6 -1°; O1-C2-O9-C10 0°; C2-O9-C10-C11 179°; O9-C10-C11-C12 -124°	1.05